# Conformers (calculated, isolated molecules, atoms numbered as in the SMILES, hydrogens last, from a machine-learned potential, ±0.4 kJ/mol)

## C[S@@](=O)[C@@H]1CN=NN1

| conformer | shape | ΔE (kJ/mol) |
| --- | --- | --- |
| 1 | C1-S2-C4-C5 -174° | 0.0 |
| 2 | C1-S2-C4-C5 -78° | 1.5 |
| 3 | C1-S2-C4-C5 176° | 2.2 |
| 4 | C1-S2-C4-C5 65° | 2.4 |

## FC(F)(F)[C@@H]1CN=NN1

| conformer | shape | ΔE (kJ/mol) |
| --- | --- | --- |
| 1 | F1-C2-C5-C6 -69° | 0.0 |
| 2 | F1-C2-C5-C6 -68° | 2.5 |

## FC(F)N1CCN=N1

| conformer | shape | ΔE (kJ/mol) |
| --- | --- | --- |
| 1 | F1-C2-N4-C5 48° | 0.0 |
| 2 | F1-C2-N4-C5 -175° | 14.1 |

## FC[C@@H]1CN=NN1

| conformer | shape | ΔE (kJ/mol) |
| --- | --- | --- |
| 1 | F1-C2-C3-C4 170° | 0.0 |
| 2 | F1-C2-C3-C4 -69° | 4.5 |
| 3 | F1-C2-C3-C4 49° | 10.3 |

## N#CC[C@@H]1CN=NN1

| conformer | shape | ΔE (kJ/mol) |
| --- | --- | --- |
| 1 | C2-C3-C4-C5 170° | 0.0 |
| 2 | C2-C3-C4-C5 -69° | 2.1 |
| 3 | C2-C3-C4-C5 175° | 4.3 |
| 4 | C2-C3-C4-C5 52° | 8.8 |
| 5 | C2-C3-C4-C5 54° | 9.5 |

## N[C@@H]1CN=NN1

| conformer | shape | ΔE (kJ/mol) |
| --- | --- | --- |
| 1 | H7-N1-C2-C3 -80° | 0.0 |
| 2 | H7-N1-C2-C3 -177° | 7.2 |
| 3 | H7-N1-C2-C3 48° | 12.2 |
| 4 | H7-N1-C2-C3 166° | 19.1 |